## Effects of one substituent (computed, gas phase, 298.15 K, ±0.6 kcal/mol)

### Bond dissociation enthalpy

| substituent | molecule | product | bond dissociation enthalpy (kcal/mol) |
| --- | --- | --- | --- |
| mercapto | O=S(=O)(NCS)c1cccc(Br)c1 | O=[S](=O)c1cccc(Br)c1 + [NH]CS | 73.0 |
| carbamoyl | NC(=O)CNS(=O)(=O)c1cccc(Br)c1 | [NH]CC(N)=O + O=[S](=O)c1cccc(Br)c1 | 73.1 |
| amino | NCNS(=O)(=O)c1cccc(Br)c1 | [NH]CN + O=[S](=O)c1cccc(Br)c1 | 73.6 |
| nitro | O=[N+]([O-])CNS(=O)(=O)c1cccc(Br)c1 | [NH]C[N+](=O)[O-] + O=[S](=O)c1cccc(Br)c1 | 73.8 |
| trifluoromethyl | O=S(=O)(NCC(F)(F)F)c1cccc(Br)c1 | O=[S](=O)c1cccc(Br)c1 + [NH]CC(F)(F)F | 74.0 |
| fluoro | O=S(=O)(NCF)c1cccc(Br)c1 | O=[S](=O)c1cccc(Br)c1 + [NH]CF | 74.2 |
| methylsulfonyl | CS(=O)(=O)CNS(=O)(=O)c1cccc(Br)c1 | CS(=O)(=O)C[NH] + O=[S](=O)c1cccc(Br)c1 | 74.2 |
| cyano | N#CCNS(=O)(=O)c1cccc(Br)c1 | N#CC[NH] + O=[S](=O)c1cccc(Br)c1 | 74.2 |
| chloro | O=S(=O)(NCCl)c1cccc(Br)c1 | O=[S](=O)c1cccc(Br)c1 + [NH]CCl | 74.4 |
| methylthio | CSCNS(=O)(=O)c1cccc(Br)c1 | CSC[NH] + O=[S](=O)c1cccc(Br)c1 | 74.4 |
| formyl | O=CCNS(=O)(=O)c1cccc(Br)c1 | [NH]CC=O + O=[S](=O)c1cccc(Br)c1 | 74.5 |
| hydroxymethyl | O=S(=O)(NCCO)c1cccc(Br)c1 | O=[S](=O)c1cccc(Br)c1 + [NH]CCO | 74.7 |
| bromo | O=S(=O)(NCBr)c1cccc(Br)c1 | O=[S](=O)c1cccc(Br)c1 + [NH]CBr | 74.8 |
| H | CNS(=O)(=O)c1cccc(Br)c1 | C[NH] + O=[S](=O)c1cccc(Br)c1 | 74.8 |
| carboxy | O=C(O)CNS(=O)(=O)c1cccc(Br)c1 | [NH]CC(=O)O + O=[S](=O)c1cccc(Br)c1 | 74.8 |
| ethynyl | C#CCNS(=O)(=O)c1cccc(Br)c1 | C#CC[NH] + O=[S](=O)c1cccc(Br)c1 | 74.9 |
| methyl | CCNS(=O)(=O)c1cccc(Br)c1 | CC[NH] + O=[S](=O)c1cccc(Br)c1 | 75.0 |
| ethyl | CCCNS(=O)(=O)c1cccc(Br)c1 | CCC[NH] + O=[S](=O)c1cccc(Br)c1 | 75.0 |
| tert-butyl | CC(C)(C)CNS(=O)(=O)c1cccc(Br)c1 | CC(C)(C)C[NH] + O=[S](=O)c1cccc(Br)c1 | 75.0 |
| isopropyl | CC(C)CNS(=O)(=O)c1cccc(Br)c1 | CC(C)C[NH] + O=[S](=O)c1cccc(Br)c1 | 75.1 |
| dimethylamino | CN(C)CNS(=O)(=O)c1cccc(Br)c1 | CN(C)C[NH] + O=[S](=O)c1cccc(Br)c1 | 75.2 |
| vinyl | C=CCNS(=O)(=O)c1cccc(Br)c1 | C=CC[NH] + O=[S](=O)c1cccc(Br)c1 | 75.3 |
| acetyl | CC(=O)CNS(=O)(=O)c1cccc(Br)c1 | CC(=O)C[NH] + O=[S](=O)c1cccc(Br)c1 | 75.4 |
| cyclopropyl | O=S(=O)(NCC1CC1)c1cccc(Br)c1 | O=[S](=O)c1cccc(Br)c1 + [NH]CC1CC1 | 75.6 |
| methoxy | COCNS(=O)(=O)c1cccc(Br)c1 | COC[NH] + O=[S](=O)c1cccc(Br)c1 | 75.6 |
| methoxycarbonyl | COC(=O)CNS(=O)(=O)c1cccc(Br)c1 | COC(=O)C[NH] + O=[S](=O)c1cccc(Br)c1 | 76.0 |
| hydroxy | O=S(=O)(NCO)c1cccc(Br)c1 | O=[S](=O)c1cccc(Br)c1 + [NH]CO | 76.1 |
| aminomethyl | NCCNS(=O)(=O)c1cccc(Br)c1 | [NH]CCN + O=[S](=O)c1cccc(Br)c1 | 76.4 |
| phenyl | O=S(=O)(NCc1ccccc1)c1cccc(Br)c1 | O=[S](=O)c1cccc(Br)c1 + [NH]Cc1ccccc1 | 77.2 |
| acetamido | CC(=O)NCNS(=O)(=O)c1cccc(Br)c1 | CC(=O)NC[NH] + O=[S](=O)c1cccc(Br)c1 | 78.2 |
| acetoxy | CC(=O)OCNS(=O)(=O)c1cccc(Br)c1 | CC(=O)OC[NH] + O=[S](=O)c1cccc(Br)c1 | 78.6 |

### Deprotonation enthalpy

| substituent | molecule | product | deprotonation enthalpy (kcal/mol) |
| --- | --- | --- | --- |
| carboxy | CC(=O)Oc1cc2cccc(C(=O)O)c2[nH]1 | CC(=O)Oc1cc2cccc(C(=O)O)c2[n-]1 | 328.7 |
| carbamoyl | CC(=O)Oc1cc2cccc(C(N)=O)c2[nH]1 | CC(=O)Oc1cc2cccc(C(N)=O)c2[n-]1 | 328.7 |
| cyano | CC(=O)Oc1cc2cccc(C#N)c2[nH]1 | CC(=O)Oc1cc2cccc(C#N)c2[n-]1 | 329.1 |
| trifluoromethyl | CC(=O)Oc1cc2cccc(C(F)(F)F)c2[nH]1 | CC(=O)Oc1cc2cccc(C(F)(F)F)c2[n-]1 | 331.5 |
| hydroxymethyl | CC(=O)Oc1cc2cccc(CO)c2[nH]1 | CC(=O)Oc1cc2cccc(CO)c2[n-]1 | 332.3 |
| methylsulfonyl | CC(=O)Oc1cc2cccc(S(C)(=O)=O)c2[nH]1 | CC(=O)Oc1cc2cccc(S(C)(=O)=O)c2[n-]1 | 332.4 |
| hydroxy | CC(=O)Oc1cc2cccc(O)c2[nH]1 | CC(=O)Oc1cc2cccc(O)c2[n-]1 | 332.5 |
| nitro | CC(=O)Oc1cc2cccc([N+](=O)[O-])c2[nH]1 | CC(=O)Oc1cc2cccc([N+](=O)[O-])c2[n-]1 | 333.3 |
| bromo | CC(=O)Oc1cc2cccc(Br)c2[nH]1 | CC(=O)Oc1cc2cccc(Br)c2[n-]1 | 334.2 |
| chloro | CC(=O)Oc1cc2cccc(Cl)c2[nH]1 | CC(=O)Oc1cc2cccc(Cl)c2[n-]1 | 334.6 |
| acetamido | CC(=O)Nc1cccc2cc(OC(C)=O)[nH]c12 | CC(=O)Nc1cccc2cc(OC(C)=O)[n-]c12 | 334.9 |
| fluoro | CC(=O)Oc1cc2cccc(F)c2[nH]1 | CC(=O)Oc1cc2cccc(F)c2[n-]1 | 335.2 |
| methylthio | CSc1cccc2cc(OC(C)=O)[nH]c12 | CSc1cccc2cc(OC(C)=O)[n-]c12 | 335.3 |
| acetoxy | CC(=O)Oc1cc2cccc(OC(C)=O)c2[nH]1 | CC(=O)Oc1cc2cccc(OC(C)=O)c2[n-]1 | 335.7 |
| tert-butyl | CC(=O)Oc1cc2cccc(C(C)(C)C)c2[nH]1 | CC(=O)Oc1cc2cccc(C(C)(C)C)c2[n-]1 | 335.8 |
| vinyl | C=Cc1cccc2cc(OC(C)=O)[nH]c12 | C=Cc1cccc2cc(OC(C)=O)[n-]c12 | 335.9 |
| mercapto | CC(=O)Oc1cc2cccc(S)c2[nH]1 | CC(=O)Oc1cc2cccc(S)c2[n-]1 | 336.0 |
| amino | CC(=O)Oc1cc2cccc(N)c2[nH]1 | CC(=O)Oc1cc2cccc(N)c2[n-]1 | 336.2 |
| aminomethyl | CC(=O)Oc1cc2cccc(CN)c2[nH]1 | CC(=O)Oc1cc2cccc(CN)c2[n-]1 | 336.2 |
| ethynyl | C#Cc1cccc2cc(OC(C)=O)[nH]c12 | C#Cc1cccc2cc(OC(C)=O)[n-]c12 | 336.3 |
| isopropyl | CC(=O)Oc1cc2cccc(C(C)C)c2[nH]1 | CC(=O)Oc1cc2cccc(C(C)C)c2[n-]1 | 336.4 |
| ethyl | CCc1cccc2cc(OC(C)=O)[nH]c12 | CCc1cccc2cc(OC(C)=O)[n-]c12 | 337.5 |
| formyl | CC(=O)Oc1cc2cccc(C=O)c2[nH]1 | CC(=O)Oc1cc2cccc(C=O)c2[n-]1 | 337.5 |
| dimethylamino | CC(=O)Oc1cc2cccc(N(C)C)c2[nH]1 | CC(=O)Oc1cc2cccc(N(C)C)c2[n-]1 | 338.2 |
| H | CC(=O)Oc1cc2ccccc2[nH]1 | CC(=O)Oc1cc2ccccc2[n-]1 | 338.2 |
| methyl | CC(=O)Oc1cc2cccc(C)c2[nH]1 | CC(=O)Oc1cc2cccc(C)c2[n-]1 | 338.3 |
| acetyl | CC(=O)Oc1cc2cccc(C(C)=O)c2[nH]1 | CC(=O)Oc1cc2cccc(C(C)=O)c2[n-]1 | 338.5 |
| methoxy | COc1cccc2cc(OC(C)=O)[nH]c12 | COc1cccc2cc(OC(C)=O)[n-]c12 | 338.6 |
| cyclopropyl | CC(=O)Oc1cc2cccc(C3CC3)c2[nH]1 | CC(=O)Oc1cc2cccc(C3CC3)c2[n-]1 | 338.7 |
| methoxycarbonyl | COC(=O)c1cccc2cc(OC(C)=O)[nH]c12 | COC(=O)c1cccc2cc(OC(C)=O)[n-]c12 | 339.7 |